**Reaction enthalpies from bond strengths (computed, isolated molecules, 298.15 K, bond dissociation enthalpies in kcal/mol, from a machine-learned potential, ±0.5 kcal/mol)**

COCC(=O)C(=O)C(C)=O + hydrogen fluoride, F -> fluoromethane, CF + CC(=O)C(=O)C(=O)CO; broken C-O in COCC(=O)C(=O)C(C)=O 84.3, F-H in hydrogen fluoride, F 136.3; formed C-F in fluoromethane, CF 110.3, O-H in CC(=O)C(=O)C(=O)CO 107.4; ΔH 220.6 - 217.7 = 2.9 kcal/mol